Reaction thermochemistry (computed, isolated molecules, 298.15 K, ±0.5 to 1.1 kcal/mol)

| reaction | type | heat of reaction (kcal/mol) | ΔG (kcal/mol) | log10 K |
| --- | --- | --- | --- | --- |
| C#CCC(=O)NCCl + O ⇌ C#CCC(=O)O + NCCl | hydrolysis of the C(=O)-N bond | 4.7 | 3.3 | -2.4 |
| C#CCC(=O)NCCl + C ⇌ C#C + CCC(=O)NCCl | exchange of groups with methane | 6.9 | 6.7 | -4.9 |
| C#CCC(=O)NCCl + O ⇌ C#CCC(=O)NCO + Cl | exchange of chlorine for hydroxyl | 0.9 | 1.8 | -1.3 |
| C#CCC(=O)NCCl + C ⇌ C#CC + CC(=O)NCCl | exchange of groups with methane | 3.0 | 1.9 | -1.4 |
| C#CCC(=O)NCN + O ⇌ C#CCC(=O)O + NCN | hydrolysis of the C(=O)-N bond | 9.9 | 8.8 | -6.4 |
| C#CCC(=O)NCN + [H][H] ⇌ C=CCC(=O)NCN | hydrogenation of the C#C bond to C=C | -39.9 | -31.1 | 22.8 |
| C#CCC(=O)NCN + ClCl ⇌ C#CCC(=O)NC(N)Cl + Cl | chlorination of a saturated carbon | -31.3 | -30.3 | 22.2 |
| C#CCC(=O)NCN + ClCl ⇌ C#CC(Cl)C(=O)NCN + Cl | chlorination of a saturated carbon | -22.1 | -21.8 | 16.0 |
| C#CCC(=O)NCN(C)C + C ⇌ C#CCC + CN(C)CNC=O | exchange of groups with methane | 9.6 | 7.2 | -5.2 |
| C#CCC(=O)NCN(C)C + ClCl ⇌ C#CC(Cl)C(=O)NCN(C)C + Cl | chlorination of a saturated carbon | -22.0 | -21.6 | 15.8 |
| C#CCC(=O)NCN(C)C + [H][H] ⇌ C=CCC(=O)NCN(C)C | hydrogenation of the C#C bond to C=C | -39.2 | -30.6 | 22.4 |
| C#CCC(=O)NCN(C)C + O ⇌ C#CCC(=O)O + CN(C)CN | hydrolysis of the C(=O)-N bond | 9.5 | 7.8 | -5.7 |
| C#CCC(=O)NCS + ClCl ⇌ C#CCC(=O)NC(S)Cl + Cl | chlorination of a saturated carbon | -26.4 | -26.0 | 19.1 |
| C#CCC(=O)NCS + O ⇌ C#CCC(=O)O + NCS | hydrolysis of the C(=O)-N bond | 8.5 | 6.8 | -5.0 |
| C#CCC(=O)NCS + C ⇌ C#C + CCC(=O)NCS | exchange of groups with methane | 7.0 | 6.7 | -4.9 |
| C#CCC(=O)NCS + [H][H] ⇌ C=CCC(=O)NCS | hydrogenation of the C#C bond to C=C | -40.2 | -31.3 | 23.0 |
| C#CCC(=O)NCS(C)(=O)=O + C ⇌ C#CC + CC(=O)NCS(C)(=O)=O | exchange of groups with methane | 1.5 | -0.6 | 0.4 |
| C#CCC(=O)NCS(C)(=O)=O + ClCl ⇌ C#CCC(=O)NCS(=O)(=O)CCl + Cl | chlorination of a saturated carbon | -22.1 | -20.8 | 15.3 |
| C#CCC(=O)NCS(C)(=O)=O + O ⇌ C#CCC(=O)O + CS(=O)(=O)CN | hydrolysis of the C(=O)-N bond | 8.3 | 6.3 | -4.6 |
| C#CCC(=O)NCS(C)(=O)=O + [H][H] ⇌ C=CCC(=O)NCS(C)(=O)=O | hydrogenation of the C#C bond to C=C | -40.0 | -31.1 | 22.8 |
| C#CCCC(=O)NC + O ⇌ C#CCCC(=O)O + CN | hydrolysis of the C(=O)-N bond | 6.2 | 5.4 | -3.9 |
| C#CCCC(=O)NC + C ⇌ C#CCCC + CNC=O | exchange of groups with methane | 8.4 | 6.3 | -4.6 |
| C#CCCC(=O)NC + ClCl ⇌ C#CCC(Cl)C(=O)NC + Cl | chlorination of a saturated carbon | -28.9 | -28.1 | 20.6 |
| C#CCCC(=O)NC + ClCl ⇌ C#CC(Cl)CC(=O)NC + Cl | chlorination of a saturated carbon | -27.0 | -26.5 | 19.4 |
| C#CCCC(=O)NCB(O)O + O ⇌ C#CCCC(=O)O + NCB(O)O | hydrolysis of the C(=O)-N bond | 8.2 | 5.8 | -4.2 |
| C#CCCC(=O)NCB(O)O + ClCl ⇌ C#CCCC(=O)NC(Cl)B(O)O + Cl | chlorination of a saturated carbon | -27.4 | -28.0 | 20.5 |
| C#CCCC(=O)NCB(O)O + C ⇌ C#CC + CCC(=O)NCB(O)O | exchange of groups with methane | 2.1 | 0.4 | -0.3 |
| C#CCCC(=O)NCB(O)O + ClCl ⇌ C#CCC(Cl)C(=O)NCB(O)O + Cl | chlorination of a saturated carbon | -26.4 | -25.8 | 18.9 |
| C#CCCC(=O)NCC(C)C + ClCl ⇌ C#CCCC(=O)NC(Cl)C(C)C + Cl | chlorination of a saturated carbon | -31.1 | -30.3 | 22.2 |
| C#CCCC(=O)NCC(C)C + C ⇌ C#CCCC + CC(C)CNC=O | exchange of groups with methane | 9.1 | 6.4 | -4.7 |
| C#CCCC(=O)NCC(C)C + [H][H] ⇌ C=CCCC(=O)NCC(C)C | hydrogenation of the C#C bond to C=C | -39.8 | -31.1 | 22.8 |
| C#CCCC(=O)NCC(C)C + ClCl ⇌ C#CCCC(=O)NCC(C)(C)Cl + Cl | chlorination of a saturated carbon | -34.3 | -33.7 | 24.7 |
| C#CCCC(=O)NCN + ClCl ⇌ C#CCCC(=O)NC(N)Cl + Cl | chlorination of a saturated carbon | -31.4 | -31.7 | 23.2 |
| C#CCCC(=O)NCN + C ⇌ C#CCCC + NCNC=O | exchange of groups with methane | 8.4 | 6.0 | -4.4 |
| C#CCCC(=O)NCN + ClCl ⇌ C#CC(Cl)CC(=O)NCN + Cl | chlorination of a saturated carbon | -26.9 | -26.7 | 19.5 |
| C#CCCC(=O)NCN + C ⇌ C#CC + CCC(=O)NCN | exchange of groups with methane | 2.0 | 0.1 | -0.1 |
| C#CCCC(=O)NCc1ccc(C(F)(F)F)cc1 + ClCl ⇌ C#CCCC(=O)NC(Cl)c1ccc(C(F)(F)F)cc1 + Cl | chlorination of a saturated carbon | -27.9 | -28.1 | 20.6 |
| C#CCCC(=O)NCc1ccc(C(F)(F)F)cc1 + ClCl ⇌ C#CCC(Cl)C(=O)NCc1ccc(C(F)(F)F)cc1 + Cl | chlorination of a saturated carbon | -28.6 | -27.7 | 20.3 |
| C#CCCC(=O)NCc1ccc(C(F)(F)F)cc1 + O ⇌ C#CCCC(=O)O + NCc1ccc(C(F)(F)F)cc1 | hydrolysis of the C(=O)-N bond | 7.1 | 3.8 | -2.8 |
| C#CCCC(=O)NCc1ccc(C(F)(F)F)cc1 + O[N+](=O)[O-] ⇌ C#CCCC(=O)NCc1ccc(C(F)(F)F)cc1[N+](=O)[O-] + O | nitration of the aromatic ring with nitric acid | -28.8 | -26.3 | 19.3 |
| C#CCCNC(=O)CCC(C)=O + ClCl ⇌ C#CCCNC(=O)C(Cl)CC(C)=O + Cl | chlorination of a saturated carbon | -26.8 | -26.4 | 19.4 |
| C#CCCNC(=O)CCC(C)=O + O ⇌ C#CCCNC(=O)CCC(C)(O)O | hydration of the carbonyl group | -5.8 | 6.3 | -4.6 |
| C#CCCNC(=O)CCC(C)=O + ClCl ⇌ C#CCCNC(=O)CCC(=O)CCl + Cl | chlorination of a saturated carbon | -24.8 | -23.5 | 17.2 |
| C#CCCNC(=O)CCC(C)=O + [H][H] ⇌ C=CCCNC(=O)CCC(C)=O | hydrogenation of the C#C bond to C=C | -40.0 | -31.4 | 23.0 |
| C#CCCNC(=O)CCc1ccccc1 + [H][H] ⇌ C=CCCNC(=O)CCc1ccccc1 | hydrogenation of the C#C bond to C=C | -40.6 | -31.6 | 23.2 |
| C#CCCNC(=O)CCc1ccccc1 + C ⇌ C#CCCNC=O + CCCc1ccccc1 | exchange of groups with methane | 11.0 | 7.3 | -5.3 |
| C#CCCNC(=O)CCc1ccccc1 + ClCl ⇌ C#CCCNC(=O)C(Cl)Cc1ccccc1 + Cl | chlorination of a saturated carbon | -28.7 | -28.1 | 20.6 |
| C#CCCNC(=O)CCc1ccccc1 + O ⇌ C#CCCN + O=C(O)CCc1ccccc1 | hydrolysis of the C(=O)-N bond | 8.2 | 6.0 | -4.4 |